## Deprotonation enthalpy by substituent (computed, isolated molecules, 298.15 K, from a machine-learned potential, ±1.9 kJ/mol)

| substituent | molecule | product | deprotonation enthalpy (kJ/mol) |
| --- | --- | --- | --- |
| fluoro | OCc1c[nH]c(F)n1 | OCc1c[n-]c(F)n1 | 1399.4 |
| H | OCc1c[nH]cn1 | OCc1c[n-]cn1 | 1437.1 |
| trifluoromethyl | OCc1c[nH]c(C(F)(F)F)n1 | OCc1c[n-]c(C(F)(F)F)n1 | 1379.0 |
| carboxy | O=C(O)c1nc(CO)c[nH]1 | O=C(O)c1nc(CO)c[n-]1 | 1379.9 |
| tert-butyl | CC(C)(C)c1nc(CO)c[nH]1 | CC(C)(C)c1nc(CO)c[n-]1 | 1434.8 |
| methylthio | CSc1nc(CO)c[nH]1 | CSc1nc(CO)c[n-]1 | 1420.1 |
| acetamido | CC(=O)Nc1nc(CO)c[nH]1 | CC(=O)Nc1nc(CO)c[n-]1 | 1414.6 |
| mercapto | OCc1c[nH]c(S)n1 | OCc1c[n-]c(S)n1 | 1409.6 |
| formyl | O=Cc1nc(CO)c[nH]1 | O=Cc1nc(CO)c[n-]1 | 1392.8 |
| benzyl | OCc1c[nH]c(Cc2ccccc2)n1 | OCc1c[n-]c(Cc2ccccc2)n1 | 1429.7 |
| chloro | OCc1c[nH]c(Cl)n1 | OCc1c[n-]c(Cl)n1 | 1396.7 |
| vinyl | C=Cc1nc(CO)c[nH]1 | C=Cc1nc(CO)c[n-]1 | 1420.7 |